Bonds broken and formed, computed (isolated molecules, 298.15 K, bond dissociation enthalpies in kcal/mol, ±0.5 kcal/mol)

CC(=O)Oc1cscc1C + ClCl (chlorine) -> CC(=O)OCl + Cc1cscc1Cl; broken O-C in CC(=O)Oc1cscc1C 101.4, Cl-Cl in ClCl (chlorine) 57.8; formed O-Cl in CC(=O)OCl 47.0, C-Cl in Cc1cscc1Cl 98.8; ΔH 159.2 - 145.8 = 13.4 kcal/mol

C=CC1CN(Cl)CCO1 + OO (hydrogen peroxide) -> O (water) + C=C(O)C1CN(Cl)CCO1; broken H-C in C=CC1CN(Cl)CCO1 109.9, O-O in OO (hydrogen peroxide) 50.1; formed H-O in O (water) 118.6, C-O in C=C(O)C1CN(Cl)CCO1 111.2; ΔH 160.0 - 229.8 = -69.8 kcal/mol

O=C(O)C(C(=O)O)c1ccc([N+](=O)[O-])cc1 + CCl (chloromethane) -> CC(C(=O)O)C(=O)O + O=[N+]([O-])c1ccc(Cl)cc1; broken C-C in O=C(O)C(C(=O)O)c1ccc([N+](=O)[O-])cc1 93.3, C-Cl in CCl (chloromethane) 83.6; formed C-C in CC(C(=O)O)C(=O)O 81.9, C-Cl in O=[N+]([O-])c1ccc(Cl)cc1 96.7; ΔH 176.9 - 178.6 = -1.7 kcal/mol